Electron affinities of radicals, calculated (isolated molecules, 298.15 K, from a machine-learned potential, ±3 kJ/mol)

radical: anion, electron affinity (kJ/mol)
[CH2]C(=O)CC1NC(=O)C1c1ccccc1: [CH2-]C(=O)CC1NC(=O)C1c1ccccc1, 239
CC(=O)[CH]C1NC(=O)C1c1ccccc1: CC(=O)[CH-]C1NC(=O)C1c1ccccc1, 237
CC(=O)CC1[N]C(=O)C1c1ccccc1: CC(=O)CC1[N-]C(=O)C1c1ccccc1, 311
CC(=O)CC1NC(=O)[C]1c1ccccc1: CC(=O)CC1NC(=O)[C-]1c1ccccc1, 207
[C]#CCC=COC[SiH3]: [C-]#CCC=COC[SiH3], 292